Geometry and vibrations (calculated, isolated molecules, Å, at the energy minimum)

C=CC/C=C\C=C/[C@H]1CO1, C9H12O

Harmonic vibrations (cm^-1): 17, 36, 56, 107, 146, 200, 245, 265, 340, 387, 495, 510, 563, 623, 681, 755, 811, 843, 847, 894, 939, 950, 959, 979, 985, 1007, 1023, 1062, 1093, 1106, 1157, 1160, 1180, 1231, 1264, 1279, 1297, 1325, 1347, 1362, 1419, 1448, 1487, 1494, 1527, 1653, 1689, 1704, 3035, 3067, 3108, 3146, 3155, 3158, 3163, 3168, 3181, 3188, 3204, 3243
Zero-point energy: 116.9 kcal/mol
Entropy at 298.15 K (vibrations below 60 cm^-1 counted as 60): 431.0 J/(mol K)
Rotational constants (GHz): 3.671, 0.483, 0.464

22
C=CC/C=C\C=C/[C@H]1CO1
H 1.076 -3.116 1.625
H -1.734 -0.356 0.298
H -2.688 3.270 -2.083
H -2.433 0.946 -1.221
C 1.133 -2.092 1.250
H 2.535 0.390 3.283
C 1.809 -0.109 2.658
O -2.142 1.562 -3.223
H 1.124 -0.478 -0.926
C -0.253 -1.530 1.161
C 2.061 -1.311 2.144
C -1.836 2.684 -2.402
H 0.367 1.054 -2.564
H -0.956 3.242 -2.700
H 3.011 -1.788 2.358
C 0.094 -0.150 -0.868
H 0.877 0.403 2.462
C -0.324 0.727 -1.796
C -0.704 -0.680 0.224
C -1.666 1.322 -1.887
H 1.587 -2.168 0.259
H -0.938 -1.824 1.948

C=CC/C=C\C=C\[C@H]1CO1, C9H12O

Harmonic vibrations (cm^-1): 14, 47, 77, 103, 129, 173, 238, 253, 390, 396, 429, 433, 518, 623, 640, 754, 826, 862, 872, 930, 932, 942, 961, 971, 998, 1012, 1019, 1090, 1097, 1141, 1161, 1173, 1204, 1239, 1258, 1276, 1289, 1305, 1324, 1336, 1408, 1457, 1462, 1486, 1528, 1667, 1693, 1712, 3021, 3101, 3107, 3138, 3141, 3144, 3151, 3156, 3163, 3169, 3203, 3237
Zero-point energy: 116.6 kcal/mol
Entropy at 298.15 K (vibrations below 60 cm^-1 counted as 60): 434.6 J/(mol K)
Rotational constants (GHz): 3.092, 0.449, 0.411

22
C=CC/C=C\C=C\[C@H]1CO1
C -0.049 0.398 -0.633
H 0.128 0.243 2.081
C 0.528 -2.145 3.070
H 2.030 0.570 -1.175
H 0.143 0.689 -2.714
H -0.520 -1.917 2.928
O -2.331 -0.185 -3.394
C 1.369 0.434 -0.326
H 3.005 0.336 0.954
H 0.776 -3.115 3.473
C 1.202 0.103 2.190
H -3.534 1.566 -3.333
H -1.828 1.793 -3.979
C 1.923 0.308 0.889
C -1.965 0.512 -2.191
H 1.553 0.858 2.899
C 1.474 -1.261 2.759
C -2.505 1.229 -3.349
C -0.531 0.544 -1.876
H -0.751 0.237 0.177
H 2.516 -1.522 2.907
H -2.632 0.325 -1.356

C=CC/C=C\C=C/C=O, C8H10O

Harmonic vibrations (cm^-1): 17, 43, 113, 125, 158, 207, 255, 318, 411, 427, 520, 558, 600, 708, 756, 828, 898, 941, 956, 966, 992, 1007, 1022, 1025, 1053, 1103, 1157, 1226, 1252, 1289, 1326, 1345, 1378, 1433, 1452, 1473, 1492, 1627, 1689, 1690, 1732, 2967, 3034, 3074, 3148, 3158, 3160, 3170, 3191, 3195, 3243
Zero-point energy: 98.5 kcal/mol
Entropy at 298.15 K (vibrations below 60 cm^-1 counted as 60): 411.0 J/(mol K)
Rotational constants (GHz): 4.820, 0.576, 0.567

19
C=CC/C=C\C=C/C=O
C 1.395 -0.775 -1.117
C -3.211 1.484 0.620
C 2.376 -1.318 -0.112
H 3.317 -1.260 1.766
H 1.561 1.400 -0.901
H 2.068 0.065 1.451
H 0.588 -1.497 -1.253
C -1.398 -0.104 -0.038
H 2.924 -2.199 -0.424
C -2.657 0.150 0.379
H 1.897 -0.712 -2.086
C 0.864 0.580 -0.772
H -1.128 -1.143 -0.176
H -3.344 -0.666 0.555
H -2.544 2.346 0.462
O -4.357 1.663 0.979
H -0.586 1.917 -0.120
C -0.363 0.876 -0.309
C 2.599 -0.808 1.098

C=CC/C=C/C=C\CC(C)=O, C10H14O

Harmonic vibrations (cm^-1): 27, 40, 43, 66, 117, 133, 147, 180, 228, 258, 317, 385, 407, 454, 511, 526, 590, 606, 700, 738, 814, 838, 894, 914, 933, 941, 956, 977, 1015, 1024, 1034, 1047, 1053, 1131, 1139, 1184, 1244, 1256, 1276, 1291, 1300, 1320, 1340, 1359, 1394, 1437, 1457, 1471, 1481, 1485, 1489, 1655, 1696, 1707, 1774, 3016, 3042, 3051, 3066, 3113, 3125, 3140, 3141, 3149, 3151, 3164, 3171, 3177, 3236
Zero-point energy: 133.7 kcal/mol
Entropy at 298.15 K (vibrations below 60 cm^-1 counted as 60): 473.5 J/(mol K)
Rotational constants (GHz): 1.779, 0.493, 0.417

25
C=CC/C=C/C=C\CC(C)=O
C -0.492 -2.838 0.572
C 0.186 2.285 1.528
C 0.987 -1.634 -1.074
H -0.550 1.708 2.090
H 1.617 -3.047 0.388
H 0.309 2.682 -2.309
H -0.493 -0.432 -0.220
H 0.886 1.574 1.089
H 1.792 -1.685 -1.801
C -1.112 2.242 -0.692
H -1.864 2.857 -1.183
H 1.376 0.579 -2.495
H 0.415 -2.914 2.470
C -0.023 1.880 -1.662
H -1.432 -2.784 0.032
O -0.603 4.268 0.462
C -0.506 -2.865 1.903
C 0.587 0.687 -1.758
H -1.432 -2.846 2.459
C 0.300 -0.489 -0.956
H -1.589 1.349 -0.288
H 0.709 -3.728 -0.939
C 0.752 -2.873 -0.258
H 0.703 2.965 2.197
C -0.521 3.061 0.447

C=CC/C=C\C=C/CC(C)=O, C10H14O

Harmonic vibrations (cm^-1): 13, 24, 43, 45, 116, 133, 163, 185, 225, 259, 347, 383, 456, 490, 532, 552, 581, 624, 647, 738, 802, 832, 894, 908, 935, 942, 957, 984, 997, 1011, 1023, 1040, 1055, 1097, 1132, 1180, 1229, 1258, 1273, 1290, 1302, 1326, 1346, 1391, 1394, 1448, 1471, 1474, 1484, 1488, 1492, 1645, 1689, 1700, 1776, 3032, 3041, 3068, 3071, 3112, 3126, 3146, 3153, 3157, 3162, 3165, 3176, 3184, 3242
Zero-point energy: 133.9 kcal/mol
Entropy at 298.15 K (vibrations below 60 cm^-1 counted as 60): 471.4 J/(mol K)
Rotational constants (GHz): 2.189, 0.449, 0.410

25
C=CC/C=C\C=C/CC(C)=O
H 0.098 2.117 1.750
H 1.170 -2.319 -0.673
H 2.545 0.028 -1.261
C 0.739 0.720 -0.492
C 0.985 -0.450 -2.731
H 1.669 -0.158 -3.532
H 0.689 -2.408 -3.695
H -0.303 -0.669 2.014
H -2.528 1.517 0.257
H -0.970 -0.936 3.651
H 1.256 1.081 0.388
C -0.982 1.981 1.742
H 0.889 -3.805 -1.737
C 1.481 0.126 -1.442
H 0.016 -0.030 -3.004
C -0.701 0.904 -0.544
C -1.380 0.995 2.832
C 0.879 -1.953 -2.729
C 0.987 -2.733 -1.655
C -1.458 1.463 0.416
H -1.463 2.931 1.969
H -1.212 0.549 -1.430
C -0.501 -0.218 2.986
H 0.459 0.091 3.403
O -2.362 1.176 3.515

C=CC/C=C\C=C\CC(C)=O, C10H14O

Harmonic vibrations (cm^-1): 9, 26, 42, 81, 109, 123, 145, 165, 214, 281, 304, 357, 428, 466, 478, 541, 567, 616, 646, 747, 805, 852, 874, 894, 940, 954, 965, 973, 1004, 1012, 1025, 1042, 1089, 1115, 1147, 1184, 1210, 1236, 1272, 1300, 1325, 1333, 1348, 1365, 1398, 1440, 1450, 1458, 1474, 1486, 1492, 1665, 1690, 1714, 1780, 3002, 3032, 3043, 3064, 3072, 3113, 3144, 3147, 3154, 3156, 3165, 3170, 3172, 3242
Zero-point energy: 133.4 kcal/mol
Entropy at 298.15 K (vibrations below 60 cm^-1 counted as 60): 475.6 J/(mol K)
Rotational constants (GHz): 2.200, 0.376, 0.358

25
C=CC/C=C\C=C\CC(C)=O
C 1.268 2.060 1.440
H -0.038 1.035 -2.222
C -0.036 -1.164 -2.131
H -2.670 -2.771 -3.737
H 0.709 -1.389 -2.904
H 1.963 0.121 2.041
C -1.385 -1.337 -2.808
C -0.670 1.188 3.439
O -2.073 -0.392 -3.118
H 0.923 0.231 4.389
H -2.043 -3.248 -2.143
C -1.801 -2.758 -3.087
H 1.335 3.104 1.720
H 0.568 2.583 -0.456
H -0.980 -3.315 -3.538
C 0.602 0.800 3.524
H 2.556 1.440 3.007
H -1.033 1.751 2.590
C 1.666 1.070 2.492
H 0.809 -0.416 0.331
C 0.184 0.200 -1.569
H -1.376 0.943 4.219
H 0.087 -1.933 -1.366
C 0.819 1.765 0.210
C 0.615 0.429 -0.322